Reaction energies, calculated (gas phase, 298.15 K, from a machine-learned potential, ±0.02 eV):

reaction,type,ΔH (eV)
C#CCC1OC1Cl → C#CCC1=CO1 + Cl,loss of hydrogen chloride,2.670
C#CCC1OC1F + ClCl → C#CC(Cl)C1OC1F + Cl,chlorination of a saturated carbon,-1.072